## Electron affinities of radicals (computed, isolated molecules, 298.15 K, from a machine-learned potential, ±0.018 eV)

radical: anion; electron affinity (eV)
N#C[CH]BCN: N#C[CH-]BCN; 2.934
[NH]BCBr: [NH-]BCBr; 2.658
[NH]BCOc1ccccc1: [NH-]BCOc1ccccc1; 2.607